## Calculated deprotonation enthalpies (gas phase, 298.15 K, machine-learned potential, ±0.02 eV)

### CC(=O)C1CN([N+](=O)[O-])CCO1

ion formed	atom	deprotonation enthalpy (eV)
CC(=O)[C-]1CN([N+](=O)[O-])CCO1	C	15.335
[CH2-]C(=O)C1CN([N+](=O)[O-])CCO1	C	15.400

### CC(=O)C1CN(c2ccccc2)CCO1

ion formed	atom	deprotonation enthalpy (eV)
[CH2-]C(=O)C1CN(c2ccccc2)CCO1	C	15.644
CC(=O)[C-]1CN(c2ccccc2)CCO1	C	15.656

### CC(=O)C1CNCCO1

ion formed	atom	deprotonation enthalpy (eV)
CC(=O)[C-]1CNCCO1	C	15.827
[CH2-]C(=O)C1CNCCO1	C	15.828
CC(=O)C1C[N-]CCO1	N	16.413

### CC(=O)N1CCOC(C(C)C)C1

ion formed	atom	deprotonation enthalpy (eV)
[CH2-]C(=O)N1CCOC(C(C)C)C1	C	16.116

### CC(=O)N1CCOC(C(N)=O)C1

ion formed	atom	deprotonation enthalpy (eV)
CC(=O)N1CCOC(C([NH-])=O)C1	N	15.241
CC(=O)N1CCO[C-](C(N)=O)C1	C	15.839
[CH2-]C(=O)N1CCOC(C(N)=O)C1	C	16.027

### CC(=O)N1CCOC(C2CC2)C1

ion formed	atom	deprotonation enthalpy (eV)
[CH2-]C(=O)N1CCOC(C2CC2)C1	C	16.131